## Tautomeric equilibria, computed (gas phase, 298.15 K, ±0.4 kcal/mol)

| tautomer A | tautomer B | ΔH (A to B) (kcal/mol) | ΔG (A to B) (kcal/mol) |
| --- | --- | --- | --- |
| C=Cc1ccc(Br)[nH]1 | CC=C1C=CC(Br)=N1 | 4.9 | 4.9 |